## Conformers of COC(=O)[C@@H]1CCC[C@@H](N(C)C)O1, calculated (gas phase, atoms numbered as in the SMILES, hydrogens last, ±0.4 kJ/mol)

{"conformer": "1", "shape": "C1-O2-C3-O4 1°; O2-C3-C5-C6 158°; C8-C9-N10-C11 -171°; C3 on C5 axial; N10 on C9 equatorial", "relative_energy_kj_per_mol": 0.00}
{"conformer": "2", "shape": "C1-O2-C3-O4 1°; O2-C3-C5-C6 171°; C8-C9-N10-C11 -177°; C3 on C5 equatorial; N10 on C9 axial", "relative_energy_kj_per_mol": 5.23}
{"conformer": "3", "shape": "C1-O2-C3-O4 0°; O2-C3-C5-C6 -66°; C8-C9-N10-C11 -177°; C3 on C5 equatorial; N10 on C9 axial", "relative_energy_kj_per_mol": 6.66}
{"conformer": "4", "shape": "C1-O2-C3-O4 -1°; O2-C3-C5-C6 99°; C8-C9-N10-C11 -177°; C3 on C5 equatorial; N10 on C9 axial", "relative_energy_kj_per_mol": 7.09}
{"conformer": "5", "shape": "C1-O2-C3-O4 0°; O2-C3-C5-C6 -54°; C8-C9-N10-C11 -54°; C3 on C5 axial; N10 on C9 equatorial", "relative_energy_kj_per_mol": 11.31}